# Acidities, calculated (gas phase, 298.15 K, machine-learned potential, ±0.02 eV)

## CC(=O)C(=O)CP(C)C

ion formed: atom | deprotonation enthalpy (eV)
CC(=O)C(=O)[CH-]P(C)C: C | 14.968
[CH2-]C(=O)C(=O)CP(C)C: C | 15.247

## O=[N+]([O-])c1cc(Br)[nH]n1

O=[N+]([O-])c1cc(Br)[n-]n1: N | 13.980

## CC(=O)C(N)C(CSc1ncc[nH]1)c1conn1

CC(=O)C(N)C(CSc1ncc[n-]1)c1conn1: N | 14.365
CC(=O)[C-](N)C(CSc1ncc[nH]1)c1conn1: C | 14.683
[CH2-]C(=O)C(N)C(CSc1ncc[nH]1)c1conn1: C | 14.854
CC(=O)C([NH-])C(CSc1ncc[nH]1)c1conn1: N | 15.962

## CC(=O)NC1CC(=O)N(C2CC2)C1

CC(=O)[N-]C1CC(=O)N(C2CC2)C1: N | 15.169
CC(=O)NC1[CH-]C(=O)N(C2CC2)C1: C | 15.700
[CH2-]C(=O)NC1CC(=O)N(C2CC2)C1: C | 15.994